Conformers, computed (gas phase, atoms numbered as in the SMILES, hydrogens last, ±0.4 kJ/mol):

OB(O)c1ccc(Cl)c(O[C@@H](c2ccnnn2)C(F)(F)F)c1

| conformer | shape | energy above the lowest (kJ/mol) |
| --- | --- | --- |
| 1 | H23-O1-B2-O3 0°; O1-B2-O3-H24 179°; O1-B2-C4-C5 178°; C7-C9-O10-C11 -177°; C9-O10-C11-C12 72° | 0.00 |
| 2 | H23-O1-B2-O3 178°; O1-B2-O3-H24 -1°; O1-B2-C4-C5 -8°; C7-C9-O10-C11 -144°; C9-O10-C11-C12 122° | 5.74 |
| 3 | H23-O1-B2-O3 0°; O1-B2-O3-H24 0°; O1-B2-C4-C5 -179°; C7-C9-O10-C11 78°; C9-O10-C11-C12 75° | 12.31 |
| 4 | H23-O1-B2-O3 -177°; O1-B2-O3-H24 -175°; O1-B2-C4-C5 -157°; C7-C9-O10-C11 174°; C9-O10-C11-C12 78° | 14.14 |

OB(O)c1ccc(OC(F)(F)F)cn1

| conformer | shape | energy above the lowest (kJ/mol) |
| --- | --- | --- |
| 1 | H15-O1-B2-O3 0°; O1-B2-O3-H16 180°; O1-B2-C4-C5 0°; C6-C7-O8-C9 4°; C7-O8-C9-F10 59°; hydrogen bond O3-H···N14 2.25 Å | 0.00 |
| 2 | H15-O1-B2-O3 180°; O1-B2-O3-H16 0°; O1-B2-C4-C5 -180°; C6-C7-O8-C9 -176°; C7-O8-C9-F10 178°; hydrogen bond O1-H···N14 2.26 Å | 1.30 |

19
OB(O)c1ccc(OC(F)(F)F)cn1 conformer 1, 0.00 kJ/mol
O 1.781 -2.715 2.043
B 1.012 -2.703 0.923
O 0.722 -3.846 0.256
C 0.447 -1.338 0.391
C 0.686 -0.108 0.994
C 0.143 1.056 0.459
C -0.627 0.923 -0.682
O -1.257 1.951 -1.363
C -1.085 3.228 -0.968
F 0.194 3.599 -0.987
F -1.543 3.445 0.265
F -1.757 3.992 -1.804
C -0.828 -0.336 -1.244
N -0.309 -1.439 -0.725
H 2.066 -3.601 2.275
H 0.168 -3.630 -0.504
H 1.295 -0.064 1.885
H 0.322 2.012 0.923
H -1.431 -0.427 -2.137

19
OB(O)c1ccc(OC(F)(F)F)cn1 conformer 2, 1.30 kJ/mol
O 0.441 3.356 -1.555
B 0.005 2.174 -2.053
O -0.380 2.052 -3.350
C -0.056 0.916 -1.112
C -0.487 -0.345 -1.525
C -0.502 -1.391 -0.619
C -0.083 -1.136 0.676
O -0.121 -2.232 1.524
C 0.194 -2.095 2.829
F 0.038 -3.274 3.394
F -0.591 -1.218 3.452
F 1.454 -1.703 3.010
C 0.336 0.141 1.033
N 0.346 1.142 0.152
H 0.664 3.238 -0.623
H -0.299 2.880 -3.828
H -0.804 -0.492 -2.548
H -0.826 -2.386 -0.888
H 0.670 0.374 2.032

OB(O)c1ccc(S)cc1C(F)(F)F

| conformer | shape | energy above the lowest (kJ/mol) |
| --- | --- | --- |
| 1 | H15-O1-B2-O3 -176°; O1-B2-O3-H16 4°; O1-B2-C4-C5 54°; C6-C7-S8-H19 0°; C9-C10-C11-F12 -22° | 0.00 |
| 2 | H15-O1-B2-O3 176°; O1-B2-O3-H16 -180°; O1-B2-C4-C5 -46°; C6-C7-S8-H19 -1°; C9-C10-C11-F12 133° | 1.33 |
| 3 | H15-O1-B2-O3 -176°; O1-B2-O3-H16 179°; O1-B2-C4-C5 46°; C6-C7-S8-H19 93°; C9-C10-C11-F12 108° | 6.86 |
| 4 | H15-O1-B2-O3 -4°; O1-B2-O3-H16 -1°; O1-B2-C4-C5 145°; C6-C7-S8-H19 1°; C9-C10-C11-F12 -105° | 9.43 |

OB(O)c1ccc2c(OC(F)(F)F)ncnc2n1

| conformer | shape | energy above the lowest (kJ/mol) |
| --- | --- | --- |
| 1 | H19-O1-B2-O3 -180°; O1-B2-O3-H20 0°; O1-B2-C4-C5 179°; C7-C8-O9-C10 -179°; C8-O9-C10-F11 179°; hydrogen bond O1-H···N18 2.24 Å | 0.00 |
| 2 | H19-O1-B2-O3 0°; O1-B2-O3-H20 0°; O1-B2-C4-C5 178°; C7-C8-O9-C10 180°; C8-O9-C10-F11 -61° | 36.77 |

OB(O)c1ccc2ccc(CCCc3ccncn3)cc2c1

| conformer | shape | energy above the lowest (kJ/mol) |
| --- | --- | --- |
| 1 | H23-O1-B2-O3 -178°; O1-B2-O3-H24 1°; O1-B2-C4-C5 6°; C9-C10-C11-C12 62°; C10-C11-C12-C13 54° | 0.00 |
| 2 | H23-O1-B2-O3 175°; O1-B2-O3-H24 174°; O1-B2-C4-C5 -30°; C9-C10-C11-C12 65°; C10-C11-C12-C13 57° | 14.03 |
| 3 | H23-O1-B2-O3 1°; O1-B2-O3-H24 1°; O1-B2-C4-C5 2°; C9-C10-C11-C12 80°; C10-C11-C12-C13 68° | 15.24 |
| 4 | H23-O1-B2-O3 1°; O1-B2-O3-H24 0°; O1-B2-C4-C5 1°; C9-C10-C11-C12 85°; C10-C11-C12-C13 -179° | 17.61 |
| 5 | H23-O1-B2-O3 174°; O1-B2-O3-H24 175°; O1-B2-C4-C5 152°; C9-C10-C11-C12 76°; C10-C11-C12-C13 179° | 21.00 |

OB(O)c1cccc(CCCC2CCCCCCC2)c1

| conformer | shape | energy above the lowest (kJ/mol) |
| --- | --- | --- |
| 1 | H21-O1-B2-O3 0°; O1-B2-O3-H22 179°; O1-B2-C4-C5 -2°; C7-C8-C9-C10 76°; C8-C9-C10-C11 67° | 0.00 |
| 2 | H21-O1-B2-O3 -179°; O1-B2-O3-H22 0°; O1-B2-C4-C5 -178°; C7-C8-C9-C10 60°; C8-C9-C10-C11 78° | 2.90 |
| 3 | H21-O1-B2-O3 -175°; O1-B2-O3-H22 -175°; O1-B2-C4-C5 -152°; C7-C8-C9-C10 117°; C8-C9-C10-C11 -65° | 7.60 |
| 4 | H21-O1-B2-O3 0°; O1-B2-O3-H22 0°; O1-B2-C4-C5 179°; C7-C8-C9-C10 -93°; C8-C9-C10-C11 179° | 9.22 |
| 5 | H21-O1-B2-O3 175°; O1-B2-O3-H22 175°; O1-B2-C4-C5 153°; C7-C8-C9-C10 -114°; C8-C9-C10-C11 55° | 11.55 |